Enthalpies of isomers of C6H12OS, calculated (isolated molecules, 298.15 K, from a machine-learned potential, ±0.18 kcal/mol)

isomer       enthalpy above the lowest of these (kcal/mol)
CSC/C=C/CCO  0.1
CSC/C=C\CCO  0.0